# Reaction energies (computed, isolated molecules, 298.15 K, machine-learned potential, ±4 kJ/mol)

| reaction | reaction enthalpy (kJ/mol) |
| --- | --- |
| CC(=O)NC1CCC(S)C(C2CC2)C1 + ClCl (chlorine) ⇌ CC(=O)NC1CCC(S)(Cl)C(C2CC2)C1 + Cl (hydrogen chloride) | -122.6 |
| CC(=O)NC1CCC(S)C(C2CC2)C1 + [H][H] (hydrogen) ⇌ CC(=O)NC1CCC(S)C(C(C)C)C1 | -149.3 |
| CC(=O)NC1CCC(S)C(C2CC2)C1 + [H][H] (hydrogen) ⇌ CCCC1CC(NC(C)=O)CCC1S | -146.9 |
| CC(=O)NC1CCC(S)C(C2CC2)C1 + C (methane) ⇌ CC (ethane) + O=CNC1CCC(S)C(C2CC2)C1 | 39.4 |
| CC(=O)NC1CCC([N+](=O)[O-])CC1C(C)C + ClCl (chlorine) ⇌ CC(=O)NC1CCC([N+](=O)[O-])CC1(Cl)C(C)C + Cl (hydrogen chloride) | -140.6 |
| CC(=O)NC1CCC([N+](=O)[O-])CC1C(C)C + 3 [H][H] (hydrogen) ⇌ CC(=O)NC1CCC(N)CC1C(C)C + 2 O (water) | -428.7 |
| CC(=O)NC1CCC([N+](=O)[O-])CC1C(C)C + C (methane) ⇌ CC(=O)NC1CCC([N+](=O)[O-])CC1C + CCC (propane) | 13.5 |
| CC(=O)NC1CCC([N+](=O)[O-])CC1C(C)C + ClCl (chlorine) ⇌ CC(=O)NC1CCC([N+](=O)[O-])CC1C(C)(C)Cl + Cl (hydrogen chloride) | -134.6 |
| CC(=O)OC1CCC(F)C(C(=O)O)C1 + CN (methylamine) ⇌ CNC(=O)C1CC(OC(C)=O)CCC1F + O (water) | -30.1 |
| CC(=O)OC1CCC(F)C(C(=O)O)C1 + ClCl (chlorine) ⇌ O=C(CCl)OC1CCC(F)C(C(=O)O)C1 + Cl (hydrogen chloride) | -95.6 |
| CC(=O)OC1CCC(F)C(C(=O)O)C1 ⇌ CC(=O)OC1CCC(F)CC1 + O=C=O (carbon dioxide) | -28.2 |
| CC(=O)OC1CCC(F)C(C(=O)O)C1 + C (methane) ⇌ CC(=O)OC1CCC(F)C(C)C1 + O=CO (formic acid) | 32.8 |